Computed conformers (gas phase, atoms numbered as in the SMILES, hydrogens last, machine-learned potential, ±0.4 kJ/mol)

C=C[C@H](F)C[C@@H](C=C)C(C)(C)C:

conformer	shape	ΔE (kJ/mol)
1	C1-C2-C3-F4 3°; C2-C3-C5-C6 -177°; C3-C5-C6-C7 67°; C5-C6-C7-C8 -114°; C5-C6-C9-C10 63°	0.00
2	C1-C2-C3-F4 132°; C2-C3-C5-C6 179°; C3-C5-C6-C7 66°; C5-C6-C7-C8 -114°; C5-C6-C9-C10 63°	4.11
3	C1-C2-C3-F4 3°; C2-C3-C5-C6 -175°; C3-C5-C6-C7 69°; C5-C6-C7-C8 24°; C5-C6-C9-C10 -176°	5.13
4	C1-C2-C3-F4 2°; C2-C3-C5-C6 52°; C3-C5-C6-C7 63°; C5-C6-C7-C8 -128°; C5-C6-C9-C10 177°	9.54
5	C1-C2-C3-F4 7°; C2-C3-C5-C6 -84°; C3-C5-C6-C7 67°; C5-C6-C7-C8 -124°; C5-C6-C9-C10 179°	10.47

C=C[C@H](F)C[C@H](C=C)C(C)C:

conformer	shape	ΔE (kJ/mol)
1	C1-C2-C3-F4 -123°; C2-C3-C5-C6 -66°; C3-C5-C6-C7 -64°; C5-C6-C7-C8 122°; C5-C6-C9-C10 -70°	0.00
2	C1-C2-C3-F4 9°; C2-C3-C5-C6 -62°; C3-C5-C6-C7 -62°; C5-C6-C7-C8 123°; C5-C6-C9-C10 -69°	2.95
3	C1-C2-C3-F4 -123°; C2-C3-C5-C6 173°; C3-C5-C6-C7 -177°; C5-C6-C7-C8 -12°; C5-C6-C9-C10 -176°	3.08
4	C1-C2-C3-F4 1°; C2-C3-C5-C6 49°; C3-C5-C6-C7 -174°; C5-C6-C7-C8 118°; C5-C6-C9-C10 61°	3.73
5	C1-C2-C3-F4 -121°; C2-C3-C5-C6 -175°; C3-C5-C6-C7 58°; C5-C6-C7-C8 101°; C5-C6-C9-C10 -173°	5.10